# Conformers, computed (isolated molecules, atoms numbered as in the SMILES, hydrogens last, ±0.1 kcal/mol)

## CC(C)[C@@H]1CCC[C@@H](F)N1

conformer  shape                                                  ΔE (kcal/mol)
1          C1-C2-C4-C5 179°; C2 on C4 equatorial; F9 on C8 axial  0.00
2          C1-C2-C4-C5 -56°                                       4.87
3          C1-C2-C4-C5 64°                                        5.29
4          C1-C2-C4-C5 -58°; C2 on C4 axial; F9 on C8 equatorial  6.91

## CC(C)[C@@H]1CCC[C@H](F)N1

conformer  shape                                                       ΔE (kcal/mol)
1          C1-C2-C4-C5 -64°; C2 on C4 axial; F9 on C8 axial            0.00
2          C1-C2-C4-C5 47°; C2 on C4 axial; F9 on C8 axial             3.27
3          C1-C2-C4-C5 -53°; C2 on C4 equatorial; F9 on C8 equatorial  3.27
4          C1-C2-C4-C5 52°                                             4.20
5          C1-C2-C4-C5 -179°                                           5.27

## CC(=O)OCC(=O)/C=C/C[N+](=O)[O-]

conformer  shape                                                                                       ΔE (kcal/mol)
1          C1-C2-O4-C5 -180°; C2-O4-C5-C6 61°; O4-C5-C6-O7 -155°; C5-C6-C8-C9 21°; C8-C9-C10-N11 121°  0.00
2          C1-C2-O4-C5 -173°; C2-O4-C5-C6 74°; O4-C5-C6-O7 2°; C5-C6-C8-C9 2°; C8-C9-C10-N11 125°      0.07
3          C1-C2-O4-C5 176°; C2-O4-C5-C6 -68°; O4-C5-C6-O7 165°; C5-C6-C8-C9 167°; C8-C9-C10-N11 -2°   0.22
4          C1-C2-O4-C5 -173°; C2-O4-C5-C6 73°; O4-C5-C6-O7 3°; C5-C6-C8-C9 -173°; C8-C9-C10-N11 -119°  0.36
5          C1-C2-O4-C5 -173°; C2-O4-C5-C6 74°; O4-C5-C6-O7 1°; C5-C6-C8-C9 -2°; C8-C9-C10-N11 -128°    0.38